Isomers, calculated (gas phase, 298.15 K)

C14H18 (±0.6 kcal/mol)

| isomer | enthalpy above the lowest of these (kcal/mol) |
| --- | --- |
| C#CCCCCCCc1ccccc1 | 8.2 |
| CC(C)CC#CCCc1ccccc1 | 2.4 |
| C(=C/CC1CC1)/CCc1ccccc1 | 2.3 |
| C(=C/C1CCC1)/CCc1ccccc1 | 0.0 |

C7H8N2O3 (±0.5 kcal/mol)

| isomer | enthalpy above the lowest of these (kcal/mol) |
| --- | --- |
| C1OC[C@H]2Cc3nnoc3[C@H]2O1 | 60.5 |
| N/C=N\OC(=O)Cc1ccco1 | 36.8 |
| COC(=O)c1nccc(CO)n1 | 2.0 |
| COC(=O)c1cc(C(C)=O)[nH]n1 | 0.0 |

C8H8FN3O (±0.6 kcal/mol)

| isomer | enthalpy above the lowest of these (kcal/mol) |
| --- | --- |
| Fc1cc[nH]c1CCc1nnco1 | 14.2 |
| CNc1c(CC#N)cnc(F)c1O | 0.0 |

C14H27N5 (±0.3 kcal/mol)

| isomer | enthalpy above the lowest of these (kcal/mol) |
| --- | --- |
| C[C@H]1CCNC[C@H]1/N=C\[C@@]12CCNC[C@H]1CNCN2 | 7.4 |
| C[C@H]1CCNC[C@H]1/N=C\[C@]12CCNC[C@@H]1CNCN2 | 7.4 |
| C[C@H]1CCNC[C@H]1/N=C/[C@@]12CCNC[C@@H]1CNCN2 | 1.7 |
| C[C@H]1CCNC[C@@H]1/N=C/[C@@]12CCNC[C@H]1CNCN2 | 0.0 |

C10H11NO4S (±0.3 kcal/mol)

| isomer | enthalpy above the lowest of these (kcal/mol) |
| --- | --- |
| C[S@](=O)/C=C\OCc1ccc([N+](=O)[O-])cc1 | 2.0 |
| C[S@](=O)/C=C/OCc1ccc([N+](=O)[O-])cc1 | 0.0 |

C5H9N3 (±0.18 kcal/mol)

| isomer | enthalpy above the lowest of these (kcal/mol) |
| --- | --- |
| C/N=C(/N)CCC#N | 3.6 |
| C/N=C(\N)CCC#N | 0.0 |

C7H15BrOSi (±0.5 kcal/mol)

| isomer | enthalpy above the lowest of these (kcal/mol) |
| --- | --- |
| C[Si](C)(C)[C@H](Br)C[C@H]1CO1 | 20.4 |
| C[Si](C)(C)C[C@H](Br)[C@H]1CO1 | 19.4 |
| C[Si](C)(C)CC[C@H](Br)C=O | 0.0 |

C3H10NP (±0.2 kcal/mol)

| isomer | enthalpy above the lowest of these (kcal/mol) |
| --- | --- |
| CN(C)CP | 20.0 |
| CC[P@H]CN | 7.2 |
| C[P@H]N(C)C | 7.0 |
| CP(C)CN | 0.0 |